**Computed conformers (gas phase, atoms numbered as in the SMILES, hydrogens last, from a machine-learned potential, ±0.4 kJ/mol)**

C#CC/C(=C/C=C)C(=O)OC:

| conformer | shape | energy above the lowest (kJ/mol) |
| --- | --- | --- |
| 1 | C2-C3-C4-C5 -1°; C4-C5-C6-C7 -179°; C3-C4-C8-O9 2°; C4-C8-O10-C11 -180° | 0.00 |
| 2 | C2-C3-C4-C5 -115°; C4-C5-C6-C7 179°; C3-C4-C8-O9 -163°; C4-C8-O10-C11 -178° | 1.95 |
| 3 | C2-C3-C4-C5 -111°; C4-C5-C6-C7 180°; C3-C4-C8-O9 22°; C4-C8-O10-C11 -180° | 5.83 |

C#CC/C(=C\C=C)C(=O)OC:

| conformer | shape | energy above the lowest (kJ/mol) |
| --- | --- | --- |
| 1 | C2-C3-C4-C5 74°; C4-C5-C6-C7 179°; C3-C4-C8-O9 -3°; C4-C8-O10-C11 -180° | 0.00 |
| 2 | C2-C3-C4-C5 -97°; C4-C5-C6-C7 -179°; C3-C4-C8-O9 -178°; C4-C8-O10-C11 -179° | 1.41 |
| 3 | C2-C3-C4-C5 96°; C4-C5-C6-C7 -38°; C3-C4-C8-O9 -7°; C4-C8-O10-C11 179° | 9.65 |
| 4 | C2-C3-C4-C5 -98°; C4-C5-C6-C7 39°; C3-C4-C8-O9 -177°; C4-C8-O10-C11 -179° | 10.23 |
| 5 | C2-C3-C4-C5 -117°; C4-C5-C6-C7 -49°; C3-C4-C8-O9 -165°; C4-C8-O10-C11 -179° | 17.54 |

Cc1ccccc1C(C)C:

| conformer | shape | energy above the lowest (kJ/mol) |
| --- | --- | --- |
| 1 | C6-C7-C8-C9 -62° | 0.00 |
| 2 | C6-C7-C8-C9 -104° | 8.73 |

C=Cc1nc(-c2ccccc2)cs1:

| conformer | shape | energy above the lowest (kJ/mol) |
| --- | --- | --- |
| 1 | C1-C2-C3-N4 180°; N4-C5-C6-C7 16° | 0.00 |
| 2 | C1-C2-C3-N4 0°; N4-C5-C6-C7 -164° | 1.22 |

N=C(CS)C(F)F:

| conformer | shape | energy above the lowest (kJ/mol) |
| --- | --- | --- |
| 1 | N1-C2-C3-S4 4°; C2-C3-S4-H11 75°; N1-C2-C5-F6 125° | 0.00 |
| 2 | N1-C2-C3-S4 -108°; C2-C3-S4-H11 63°; N1-C2-C5-F6 -121° | 4.03 |
| 3 | N1-C2-C3-S4 -123°; C2-C3-S4-H11 -85°; N1-C2-C5-F6 -131° | 8.52 |
| 4 | N1-C2-C3-S4 0°; C2-C3-S4-H11 180°; N1-C2-C5-F6 121° | 9.68 |
| 5 | N1-C2-C3-S4 85°; C2-C3-S4-H11 -62°; N1-C2-C5-F6 -11° | 13.78 |

12
N=C(CS)C(F)F conformer 1, 0.00 kJ/mol
N 1.2148 -0.5133 -1.0606
C 0.2355 -0.3548 -0.2739
C 0.0250 0.7336 0.7535
S 1.2946 2.0131 0.7715
C -0.8722 -1.3736 -0.3626
F -1.0856 -1.9282 0.8595
F -2.0297 -0.7558 -0.7194
H 1.8988 0.2329 -0.9132
H 0.0313 0.2851 1.7471
H -0.9597 1.1767 0.6186
H 0.8948 2.6411 -0.3398
H -0.6475 -2.1567 -1.0807

12
N=C(CS)C(F)F conformer 2, 4.03 kJ/mol
N 1.5175 0.8390 -0.1697
C 0.4784 0.1121 -0.1611
C -0.7568 0.5525 -0.8833
S -2.0627 1.0431 0.2835
C 0.3807 -1.2105 0.5759
F 0.0908 -2.1909 -0.3219
F 1.5657 -1.5185 1.1497
H 2.2589 0.4050 0.3795
H -1.1831 -0.2654 -1.4617
H -0.5094 1.3754 -1.5456
H -1.3905 2.0727 0.8106
H -0.3896 -1.2145 1.3440

12
N=C(CS)C(F)F conformer 3, 8.52 kJ/mol
N 1.3549 -1.3282 0.4176
C 0.5100 -0.4169 0.1657
C -0.4123 0.0778 1.2392
S -2.1730 -0.0883 0.8072
C 0.3565 0.2233 -1.2007
F 0.3395 1.5772 -1.0591
F 1.4054 -0.0949 -1.9924
H 1.9128 -1.5351 -0.4105
H -0.2086 1.1197 1.4742
H -0.2468 -0.5237 2.1283
H -2.2789 1.0642 0.1371
H -0.5595 -0.0752 -1.7066

12
N=C(CS)C(F)F conformer 4, 9.68 kJ/mol
N -1.1982 -1.2808 -0.3549
C -0.2397 -0.4525 -0.3030
C 0.0281 0.6272 0.7092
S -1.2612 0.6502 1.9797
C 0.7811 -0.5582 -1.4098
F 0.8523 0.6196 -2.0830
F 2.0119 -0.7815 -0.8798
H -1.8505 -1.1561 0.4195
H 0.0689 1.5842 0.1914
H 1.0024 0.4443 1.1599
H -0.7322 1.6602 2.6752
H 0.5370 -1.3567 -2.1044

CC(C)O[C@H]1[C@H](N)[C@H](O)c2oc(NO)nc2[C@H]1C:

| conformer | shape | energy above the lowest (kJ/mol) |
| --- | --- | --- |
| 1 | C1-C2-O4-C5 156°; C2-O4-C5-C6 153°; C5-C6-N7-H28 160°; C6-C8-O9-H31 34°; O11-C12-N13-O14 -55°; hydrogen bond O9-H···N7 2.06 Å | 0.00 |
| 2 | C1-C2-O4-C5 69°; C2-O4-C5-C6 128°; C5-C6-N7-H28 163°; C6-C8-O9-H31 33°; O11-C12-N13-O14 54°; hydrogen bond O9-H···N7 2.07 Å | 1.75 |
| 3 | C1-C2-O4-C5 -168°; C2-O4-C5-C6 127°; C5-C6-N7-H28 163°; C6-C8-O9-H31 33°; O11-C12-N13-O14 -171°; hydrogen bond O9-H···N7 2.07 Å; hydrogen bond O14-H···N15 2.05 Å | 6.78 |
| 4 | C1-C2-O4-C5 164°; C2-O4-C5-C6 164°; C5-C6-N7-H28 46°; C6-C8-O9-H31 180°; O11-C12-N13-O14 -54° | 9.08 |
| 5 | C1-C2-O4-C5 58°; C2-O4-C5-C6 138°; C5-C6-N7-H28 161°; C6-C8-O9-H31 34°; O11-C12-N13-O14 150°; hydrogen bond O9-H···N7 2.07 Å | 14.97 |